Calculated bonds broken and formed (isolated molecules, 298.15 K, bond dissociation enthalpies in kJ/mol, machine-learned potential, ±2 kJ/mol):

COc1ccc(Cl)o1 + ammonia, N → NCl + 2-methoxyfuran, COc1ccco1
Broken: Cl-C in COc1ccc(Cl)o1 425, N-H in ammonia, N 449
Formed: Cl-N in NCl 256, C-H in 2-methoxyfuran, COc1ccco1 505
ΔH = 874 - 761 = 113 kJ/mol

COc1ccc(OC(C)=O)o1 + hydrogen peroxide, OO → peracetic acid, CC(=O)OO + COc1ccc(O)o1
Broken: O-C in COc1ccc(OC(C)=O)o1 444, O-O in hydrogen peroxide, OO 210
Formed: O-O in peracetic acid, CC(=O)OO 192, C-O in COc1ccc(O)o1 491
ΔH = 654 - 683 = -29 kJ/mol

COc1ccc(S(C)(=O)=O)o1 + hydrogen fluoride, F → CS(=O)(=O)c1ccc(F)o1 + methanol, CO
Broken: C-O in COc1ccc(S(C)(=O)=O)o1 462, F-H in hydrogen fluoride, F 570
Formed: C-F in CS(=O)(=O)c1ccc(F)o1 546, O-H in methanol, CO 438
ΔH = 1032 - 984 = 48 kJ/mol